A relaxed molecule: calculated positions (Å); atoms in the order of the SMILES, hydrogens last

{"atoms": ["C", "S", "O", "C", "C", "F", "C", "C", "C", "C", "O", "H", "H", "H", "H", "H", "H", "H", "H", "H"],
 "positions": [[2.73, -1.77, 1.03], [1.03, -2.24, 1.37], [0.66, -1.6, 2.66], [0.2, -1.27, 0.08], [0.21, 0.22, 0.36], [1.47, 0.72, 0.01], [-0.83, 0.95, -0.39], [-1.73, 1.9, -0.02], [-2.48, 2.22, -1.2], [-1.98, 1.44, -2.18], [-0.98, 0.66, -1.72], [3.34, -2.35, 1.72], [2.98, -2.03, 0.0], [2.85, -0.71, 1.2], [0.63, -1.5, -0.89], [-0.83, -1.63, 0.1], [0.08, 0.4, 1.43], [-1.84, 2.31, 0.96], [-3.28, 2.93, -1.29], [-2.21, 1.33, -3.23]]}

Bonds of each atom but hydrogen, with their lengths:
C1: S2 1.80, H12 1.09, H13 1.09, H14 1.08
S2: C1 1.80, O3 1.49, C4 1.81
O3: S2 1.49
C4: S2 1.81, C5 1.52, H15 1.09, H16 1.09
C5: C4 1.52, F6 1.40, C7 1.48, H17 1.09
F6: C5 1.40
C7: C5 1.48, C8 1.36, O11 1.37
C8: C7 1.36, C9 1.43, H18 1.07
C9: C8 1.43, C10 1.35, H19 1.07
C10: C9 1.35, O11 1.35, H20 1.08
O11: C7 1.37, C10 1.35

Double bond: S2=O3
Aromatic bonds: C7:C8, C7:O11, C8:C9, C9:C10, C10:O11

SMILES: C[S@@](=O)C[C@@H](F)c1ccco1